Enthalpies of homolysis, calculated (gas phase, 298.15 K, some bonds left out, machine-learned potential, ±1.9 kJ/mol):

C#CN(CCO)C(=O)O:

bond: radicals formed; enthalpy of homolysis (kJ/mol)
C-N: C#C[N]C(=O)O + [CH2]CO; 337
C-N: C#C[N]CCO + O=[C]O; 337
C-C: C#CN([CH2])C(=O)O + [CH2]O; 351
C-H: C#CN(C[CH]O)C(=O)O + [H]; 387
C-O: C#CN(C[CH2])C(=O)O + [OH]; 401
C-H: C#CN([CH]CO)C(=O)O + [H]; 406
O-H: C#CN(CC[O])C(=O)O + [H]; 446
C-O: C#CN([C]=O)CCO + [OH]; 460
O-H: C#CN(CCO)C([O])=O + [H]; 462
C-N: [C]#C + O=C(O)[N]CCO; 504
C-H: [C]#CN(CCO)C(=O)O + [H]; 509

C#CN(S)C(=O)O:

N-S: C#C[N]C(=O)O + [SH]; 210
C-N: C#C[N]S + O=[C]O; 278
S-H: C#CN([S])C(=O)O + [H]; 306
C-N: [C]#C + O=C(O)[N]S; 402
O-H: C#CN(S)C([O])=O + [H]; 443
C-O: C#CN(S)[C]=O + [OH]; 449
C-H: [C]#CN(S)C(=O)O + [H]; 501

C=CCNC(=O)O:

C-H: C=C[CH]NC(=O)O + [H]; 333
C-N: [CH2]C=C + [NH]C(=O)O; 343
C-C: [CH]=C + [CH2]NC(=O)O; 395
C-N: C=CC[NH] + O=[C]O; 426
N-H: C=CC[N]C(=O)O + [H]; 455
C-O: C=CCN[C]=O + [OH]; 457
C-H: C=[C]CNC(=O)O + [H]; 457
O-H: C=CCNC([O])=O + [H]; 461
C-H: [CH]=CCNC(=O)O + [H]; 467

C=CN(C(N)=O)C(=O)O:

C-N: C=C[N]C(=O)O + N[C]=O; 341
C-N: C=C[N]C(N)=O + O=[C]O; 346
C-N: C=CN([C]=O)C(=O)O + [NH2]; 422
C-O: C=CN([C]=O)C(N)=O + [OH]; 450
C-H: C=[C]N(C(N)=O)C(=O)O + [H]; 452
C-N: [CH]=C + NC(=O)[N]C(=O)O; 452
C-H: [CH]=CN(C(N)=O)C(=O)O + [H]; 463
O-H: C=CN(C(N)=O)C([O])=O + [H]; 471
N-H: C=CN(C([NH])=O)C(=O)O + [H]; 475

C=CN(CCl)C(=O)O:

C-N: C=C[N]C(=O)O + [CH2]Cl; 326
C-Cl: [CH2]N(C=C)C(=O)O + [Cl]; 331
C-N: C=C[N]CCl + O=[C]O; 362
C-H: C=CN([CH]Cl)C(=O)O + [H]; 410
C-O: C=CN([C]=O)CCl + [OH]; 457
C-N: [CH]=C + O=C(O)[N]CCl; 457
O-H: C=CN(CCl)C([O])=O + [H]; 460
C-H: C=[C]N(CCl)C(=O)O + [H]; 464
C-H: [CH]=CN(CCl)C(=O)O + [H]; 472

C=CN(N)C(=O)O:

N-N: C=C[N]C(=O)O + [NH2]; 256
C-N: C=C[N]N + O=[C]O; 314
C-N: [CH]=C + N[N]C(=O)O; 346
N-H: C=CN([NH])C(=O)O + [H]; 352
C-O: C=CN(N)[C]=O + [OH]; 454
O-H: C=CN(N)C([O])=O + [H]; 459
C-H: C=[C]N(N)C(=O)O + [H]; 471
C-H: [CH]=CN(N)C(=O)O + [H]; 471

C=CNC(=O)O:

C-N: C=C[NH] + O=[C]O; 370
N-H: C=C[N]C(=O)O + [H]; 403
C-O: C=CN[C]=O + [OH]; 461
O-H: C=CNC([O])=O + [H]; 465
C-N: [CH]=C + [NH]C(=O)O; 467
C-H: C=[C]NC(=O)O + [H]; 468
C-H: [CH]=CNC(=O)O + [H]; 473

CC(=O)CNC(=O)O:

C-C: C[C]=O + [CH2]NC(=O)O; 329
C-C: [CH3] + O=[C]CNC(=O)O; 364
C-N: [CH2]C(C)=O + [NH]C(=O)O; 386
C-H: [CH2]C(=O)CNC(=O)O + [H]; 403
C-N: CC(=O)C[NH] + O=[C]O; 428
C-O: CC(=O)CN[C]=O + [OH]; 458
O-H: CC(=O)CNC([O])=O + [H]; 462
N-H: CC(=O)C[N]C(=O)O + [H]; 463